## Bond dissociation enthalpies, calculated (gas phase, 298.15 K, from a machine-learned potential, ±1.8 kJ/mol)

### CC#CC(C)(O)O

{"bond": "C-C", "radicals_formed": "CC#C[C](O)O + [CH3] (methyl radical)", "bond_dissociation_enthalpy_kj_per_mol": 338.4}
{"bond": "C-O", "radicals_formed": "CC#C[C](C)O + [OH] (hydroxyl radical)", "bond_dissociation_enthalpy_kj_per_mol": 360.7}
{"bond": "C-H", "radicals_formed": "[CH2]C#CC(C)(O)O + [H] (hydrogen atom)", "bond_dissociation_enthalpy_kj_per_mol": 382.8}
{"bond": "C-H", "radicals_formed": "[CH2]C(O)(O)C#CC + [H] (hydrogen atom)", "bond_dissociation_enthalpy_kj_per_mol": 434.1}
{"bond": "O-H", "radicals_formed": "CC#CC(C)([O])O + [H] (hydrogen atom)", "bond_dissociation_enthalpy_kj_per_mol": 452.3}
{"bond": "C-C", "radicals_formed": "[C]#CC + C[C](O)O", "bond_dissociation_enthalpy_kj_per_mol": 493.6}
{"bond": "C-C", "radicals_formed": "[CH3] (methyl radical) + [C]#CC(C)(O)O", "bond_dissociation_enthalpy_kj_per_mol": 528.8}

### FCOCC1CC1

{"bond": "C-O", "radicals_formed": "[O]CF + [CH2]C1CC1", "bond_dissociation_enthalpy_kj_per_mol": 341.6}
{"bond": "C-O", "radicals_formed": "[CH2]F + [O]CC1CC1", "bond_dissociation_enthalpy_kj_per_mol": 392.0}
{"bond": "C-H", "radicals_formed": "FCO[CH]C1CC1 + [H] (hydrogen atom)", "bond_dissociation_enthalpy_kj_per_mol": 400.5}
{"bond": "C-C", "radicals_formed": "[CH2]OCF + [CH]1CC1", "bond_dissociation_enthalpy_kj_per_mol": 408.6}
{"bond": "C-H", "radicals_formed": "F[CH]OCC1CC1 + [H] (hydrogen atom)", "bond_dissociation_enthalpy_kj_per_mol": 414.0}
{"bond": "C-H", "radicals_formed": "FCOC[C]1CC1 + [H] (hydrogen atom)", "bond_dissociation_enthalpy_kj_per_mol": 448.9}
{"bond": "C-H", "radicals_formed": "FCOCC1[CH]C1 + [H] (hydrogen atom)", "bond_dissociation_enthalpy_kj_per_mol": 456.1}
{"bond": "C-F", "radicals_formed": "[F] (fluorine atom) + [CH2]OCC1CC1", "bond_dissociation_enthalpy_kj_per_mol": 485.3}